Computed enthalpies of isomers (isolated molecules, 298.15 K)

C11H18N2O5S (±1.2 kJ/mol):

isomer: enthalpy above the lowest of these (kJ/mol)
CC(=O)NC(=O)[C@@H]1CCCCS[C@@H](NO)[C@]1(O)C=O: 0
CC(=O)NC(=O)[C@@H]1CCCCS[C@@H](NO)[C@@]1(O)C=O: 5
CC(=O)NC(=O)[C@@H]1CCCCS[C@H](NO)[C@@]1(O)C=O: 8
CC(=O)NC(=O)[C@@H]1CCCCS[C@H](NO)[C@]1(O)C=O: 18

C13H17NOS (±1.1 kJ/mol):

CC(C)[C@@H]1C[C@H](NC(=O)c2ccccc2)S1: 0
CC(C)[C@@H]1C[C@@H](NC(=O)c2ccccc2)S1: 3

C15H24F2N4 (±4 kJ/mol):

NC[C@@H]1CCCCCC[C@@H]1CNc1ncncc1C(F)F: 0
CN(CC(F)F)c1cccnc1[C@@H](N)CCN1CCCC1: 70
CN[C@@H]1NCC[C@@H](C(F)F)N1C#C[C@@H]1C[C@H]2CCC[C@H]2N1: 221

C7H12O3 (±0.8 kJ/mol):

C#C[C@@H](O)[C@H](O)CCCO: 0
C#C[C@@H](O)[C@@H](O)CCCO: 2

C18H33NOP2 (±1.3 kJ/mol):

C=CC1(C=C)[C@@H]([P@@](C)CNC)[C@H](C)CC[C@]1(C(C)=O)P(C)C: 0
C=CC1(C=C)[C@@H]([P@](C)CNC)[C@@H](C)CC[C@]1(C(C)=O)P(C)C: 2
C=CC1(C=C)[C@@H]([P@](C)CNC)[C@H](C)CC[C@@]1(C(C)=O)P(C)C: 12
C=CC1(C=C)[C@@H]([P@](C)CNC)[C@@H](C)CC[C@@]1(C(C)=O)P(C)C: 17

C14H13ClN6O2 (±4 kJ/mol):

O=C(Oc1nccn1CCCc1cncnc1)c1[nH]ncc1Cl: 0
C#C[C@@]1(Cc2cnn(C)n2)CCCc2nc([N+](=O)[O-])c(Cl)nc21: 445

C7H11NO3 (±0.9 kJ/mol):

COC(=O)/C=C\CNC(C)=O: 0
COC(=O)/C=C/CNC(C)=O: 1

C12H13NO3 (±1.1 kJ/mol):

C=C(C)/C=C/[C@@H](O)c1ccc([N+](=O)[O-])cc1: 0
C=C(C)/C=C\[C@@H](O)c1ccc([N+](=O)[O-])cc1: 20